# Calculated deprotonation enthalpy by substituent (gas phase, 298.15 K, machine-learned potential, ±0.03 eV)

substituent	molecule	product	deprotonation enthalpy (eV)
nitro	CC(=O)NN1CCOC([N+](=O)[O-])C1	CC(=O)NN1CCO[C-]([N+](=O)[O-])C1	15.067
formyl	CC(=O)NN1CCOC(C=O)C1	CC(=O)NN1CCO[C-](C=O)C1	15.310
acetyl	CC(=O)NN1CCOC(C(C)=O)C1	CC(=O)NN1CCO[C-](C(C)=O)C1	15.459
carboxy	CC(=O)NN1CCOC(C(=O)O)C1	CC(=O)NN1CCO[C-](C(=O)O)C1	15.535
methylsulfonyl	CC(=O)NN1CCOC(S(C)(=O)=O)C1	CC(=O)NN1CCO[C-](S(C)(=O)=O)C1	15.545
methoxycarbonyl	COC(=O)C1CN(NC(C)=O)CCO1	COC(=O)[C-]1CN(NC(C)=O)CCO1	15.673
cyano	CC(=O)NN1CCOC(C#N)C1	CC(=O)NN1CCO[C-](C#N)C1	15.696
carbamoyl	CC(=O)NN1CCOC(C(N)=O)C1	CC(=O)NN1CCO[C-](C(N)=O)C1	15.858